Heats of reaction (computed, gas phase, 298.15 K, machine-learned potential, ±0.6 kcal/mol)

| reaction | type | ΔH (kcal/mol) | Gibbs energy of reaction (kcal/mol) | log10 K |
| --- | --- | --- | --- | --- |
| C=CC(OC=N)N(C)C + C ⇌ C=C + CC(OC=N)N(C)C | exchange of groups with methane | 3.4 | 2.4 | -1.8 |
| C=CC(OC=N)N(C)C + O ⇌ CN(C)C(CCO)OC=N | addition of water to the C=C bond | -13.6 | -1.3 | 0.9 |
| C=CC(OC=N)N(C)C + Br ⇌ CC(Br)C(OC=N)N(C)C | addition of hydrogen bromide to the C=C bond | -18.8 | -7.9 | 5.8 |
| C=CC(OC=N)N(C)C + Cl ⇌ CN(C)C(CCCl)OC=N | addition of hydrogen chloride to the C=C bond | -16.3 | -5.8 | 4.3 |
| C=CC(OC=N)N(C)C + [H][H] ⇌ C=CC(OCN)N(C)C | hydrogenation of the C=N bond | -14.5 | -6.3 | 4.6 |
| C=CC(OC=N)N(C)C + ClCl ⇌ C=CC(Cl)(OC=N)N(C)C + Cl | chlorination of a saturated carbon | -29.1 | -28.4 | 20.8 |
| C=CC(OC=N)N(C)C + BrBr ⇌ CN(C)C(OC=N)C(Br)CBr | addition of bromine to the C=C bond | -27.4 | -15.8 | 11.6 |
| C=CC(OC=N)N(C)C + O ⇌ CC(O)C(OC=N)N(C)C | addition of water to the C=C bond | -14.8 | -3.4 | 2.5 |